Computed bond dissociation enthalpy by substituent (gas phase, 298.15 K, from a machine-learned potential, ±2 kJ/mol):

substituent: molecule; product; bond dissociation enthalpy (kJ/mol)
dimethylamino: CN(C)CC(O)CC#N; CN(C)C[C](O)CC#N + [H]; 390.8
methylthio: CSCC(O)CC#N; CSC[C](O)CC#N + [H]; 392.1
hydroxymethyl: N#CCC(O)CCO; N#CC[C](O)CCO + [H]; 392.1
amino: N#CCC(O)CN; N#CC[C](O)CN + [H]; 392.6
acetyl: CC(=O)CC(O)CC#N; CC(=O)C[C](O)CC#N + [H]; 394.2
cyclopropyl: N#CCC(O)CC1CC1; N#CC[C](O)CC1CC1 + [H]; 395.5
carboxy: N#CCC(O)CC(=O)O; N#CC[C](O)CC(=O)O + [H]; 396.4
formyl: N#CCC(O)CC=O; N#CC[C](O)CC=O + [H]; 397.3
H: CC(O)CC#N; C[C](O)CC#N + [H]; 398.6
fluoro: N#CCC(O)CF; N#CC[C](O)CF + [H]; 400.4
chloro: N#CCC(O)CCl; N#CC[C](O)CCl + [H]; 400.7
methyl: CCC(O)CC#N; CC[C](O)CC#N + [H]; 401.3